## Computed conformers (gas phase, atoms numbered as in the SMILES, hydrogens last, from a machine-learned potential, ±0.1 kcal/mol)

### C#CCCOC(=S)CO

{"conformer": "1", "shape": "C2-C3-C4-O5 179°; C3-C4-O5-C6 179°; C4-O5-C6-S7 0°; O5-C6-C8-O9 -180°; C6-C8-O9-H17 -1°", "delta_e_kcal_per_mol": 0.00}
{"conformer": "2", "shape": "C2-C3-C4-O5 -66°; C3-C4-O5-C6 178°; C4-O5-C6-S7 0°; O5-C6-C8-O9 -180°; C6-C8-O9-H17 0°", "delta_e_kcal_per_mol": 0.25}
{"conformer": "3", "shape": "C2-C3-C4-O5 176°; C3-C4-O5-C6 85°; C4-O5-C6-S7 0°; O5-C6-C8-O9 177°; C6-C8-O9-H17 7°", "delta_e_kcal_per_mol": 0.26}

### C#CCCOC(=S)C[S@@](C)=O

{"conformer": "1", "shape": "C2-C3-C4-O5 -66°; C3-C4-O5-C6 -177°; C4-O5-C6-S7 -5°; O5-C6-C8-S9 -82°; C6-C8-S9-C10 -69°", "delta_e_kcal_per_mol": 0.00}
{"conformer": "2", "shape": "C2-C3-C4-O5 -61°; C3-C4-O5-C6 -84°; C4-O5-C6-S7 1°; O5-C6-C8-S9 -109°; C6-C8-S9-C10 62°", "delta_e_kcal_per_mol": 0.10}
{"conformer": "3", "shape": "C2-C3-C4-O5 54°; C3-C4-O5-C6 80°; C4-O5-C6-S7 3°; O5-C6-C8-S9 60°; C6-C8-S9-C10 59°", "delta_e_kcal_per_mol": 0.18}
{"conformer": "4", "shape": "C2-C3-C4-O5 -65°; C3-C4-O5-C6 169°; C4-O5-C6-S7 2°; O5-C6-C8-S9 57°; C6-C8-S9-C10 55°", "delta_e_kcal_per_mol": 0.37}
{"conformer": "5", "shape": "C2-C3-C4-O5 65°; C3-C4-O5-C6 -178°; C4-O5-C6-S7 0°; O5-C6-C8-S9 80°; C6-C8-S9-C10 80°", "delta_e_kcal_per_mol": 0.45}

### C#CCCOC(C)=S

{"conformer": "1", "shape": "C2-C3-C4-O5 179°; C3-C4-O5-C6 180°; C4-O5-C6-C7 180°", "delta_e_kcal_per_mol": 0.00}
{"conformer": "2", "shape": "C2-C3-C4-O5 -177°; C3-C4-O5-C6 -85°; C4-O5-C6-C7 179°", "delta_e_kcal_per_mol": 0.22}
{"conformer": "3", "shape": "C2-C3-C4-O5 -66°; C3-C4-O5-C6 178°; C4-O5-C6-C7 -180°", "delta_e_kcal_per_mol": 0.27}
{"conformer": "4", "shape": "C2-C3-C4-O5 -65°; C3-C4-O5-C6 180°; C4-O5-C6-C7 -178°", "delta_e_kcal_per_mol": 0.28}
{"conformer": "5", "shape": "C2-C3-C4-O5 59°; C3-C4-O5-C6 83°; C4-O5-C6-C7 -178°", "delta_e_kcal_per_mol": 0.44}

### C#CCOC(=S)CCC#N

{"conformer": "1", "shape": "C2-C3-O4-C5 -178°; C3-O4-C5-S6 -2°; O4-C5-C7-C8 -113°; C5-C7-C8-C9 60°", "delta_e_kcal_per_mol": 0.00}
{"conformer": "2", "shape": "C2-C3-O4-C5 180°; C3-O4-C5-S6 0°; O4-C5-C7-C8 76°; C5-C7-C8-C9 -178°", "delta_e_kcal_per_mol": 0.06}
{"conformer": "3", "shape": "C2-C3-O4-C5 179°; C3-O4-C5-S6 -2°; O4-C5-C7-C8 -50°; C5-C7-C8-C9 -59°", "delta_e_kcal_per_mol": 0.15}
{"conformer": "4", "shape": "C2-C3-O4-C5 80°; C3-O4-C5-S6 4°; O4-C5-C7-C8 82°; C5-C7-C8-C9 -178°", "delta_e_kcal_per_mol": 0.21}
{"conformer": "5", "shape": "C2-C3-O4-C5 79°; C3-O4-C5-S6 3°; O4-C5-C7-C8 -74°; C5-C7-C8-C9 178°", "delta_e_kcal_per_mol": 0.59}